## Conformers of NCOC(=O)OCB(O)O (computed, isolated molecules, atoms numbered as in the SMILES, hydrogens last, ±0.4 kJ/mol)

conformer,shape,ΔE (kJ/mol)
1,H11-N1-C2-O3 66°; N1-C2-O3-C4 -71°; C2-O3-C4-O5 0°; O3-C4-O6-C7 -179°; C4-O6-C7-B8 180°,0.00
2,H11-N1-C2-O3 60°; N1-C2-O3-C4 71°; C2-O3-C4-O5 0°; O3-C4-O6-C7 -1°; C4-O6-C7-B8 -178°,10.59
3,H11-N1-C2-O3 61°; N1-C2-O3-C4 -180°; C2-O3-C4-O5 0°; O3-C4-O6-C7 -179°; C4-O6-C7-B8 177°,17.38
4,H11-N1-C2-O3 121°; N1-C2-O3-C4 69°; C2-O3-C4-O5 -175°; O3-C4-O6-C7 175°; C4-O6-C7-B8 73°; hydrogen bond O10-H···O5 1.88 Å,24.92